Conformers of CC#CCC(=O)C[C@@H](O)C(=O)O, computed (gas phase, atoms numbered as in the SMILES, hydrogens last, machine-learned potential, ±0.4 kJ/mol)

conformer,shape,energy above the lowest (kJ/mol)
1,C3-C4-C5-O6 138°; C4-C5-C7-C8 -151°; C5-C7-C8-O9 -64°; C7-C8-O9-H21 47°; C7-C8-C10-O11 33°; hydrogen bond O9-H···O6 1.96 Å; hydrogen bond O12-H···O9 1.99 Å,0.00
2,C3-C4-C5-O6 145°; C4-C5-C7-C8 -158°; C5-C7-C8-O9 159°; C7-C8-O9-H21 123°; C7-C8-C10-O11 -118°; hydrogen bond O9-H···O11 1.97 Å; hydrogen bond O12-H···O6 1.74 Å,0.20
3,C3-C4-C5-O6 9°; C4-C5-C7-C8 -153°; C5-C7-C8-O9 158°; C7-C8-O9-H21 125°; C7-C8-C10-O11 -120°; hydrogen bond O9-H···O11 1.96 Å; hydrogen bond O12-H···O6 1.73 Å,4.41
4,C3-C4-C5-O6 9°; C4-C5-C7-C8 -146°; C5-C7-C8-O9 -63°; C7-C8-O9-H21 45°; C7-C8-C10-O11 34°; hydrogen bond O9-H···O6 1.94 Å; hydrogen bond O12-H···O9 1.99 Å,4.44
5,C3-C4-C5-O6 146°; C4-C5-C7-C8 -169°; C5-C7-C8-O9 -66°; C7-C8-O9-H21 67°; C7-C8-C10-O11 36°; hydrogen bond O9-H···O6 2.17 Å,6.66